## Computed conformers (isolated molecules, atoms numbered as in the SMILES, hydrogens last, ±0.1 kcal/mol)

### CS(=O)(=O)[C@@]1(CCn2cnnc2)CCC[C@@]2(/C=N/O)CCN[C@H]21

conformer,shape,relative energy (kcal/mol)
1,C1-S2-C5-C6 -159°; S2-C5-C6-C7 85°; C5-C6-C7-N8 179°; C6-C7-N8-C9 -69°; C15-C16-C17-N18 5°; S2 on C5 equatorial; C6 on C5 axial; C17 on C16 axial; C20 on C16 equatorial; N22 on C23 axial,0.00
2,C1-S2-C5-C6 74°; S2-C5-C6-C7 79°; C5-C6-C7-N8 91°; C6-C7-N8-C9 57°; C15-C16-C17-N18 2°; S2 on C5 equatorial; C6 on C5 axial; C17 on C16 axial; C20 on C16 equatorial; N22 on C23 axial; hydrogen bond N22-H···O3 2.20 Å,0.75
3,C1-S2-C5-C6 -163°; S2-C5-C6-C7 -49°; C5-C6-C7-N8 -71°; C6-C7-N8-C9 101°; C15-C16-C17-N18 -3°; S2 on C5 equatorial; C6 on C5 axial; C17 on C16 axial; C20 on C16 equatorial; N22 on C23 axial,1.18
4,C1-S2-C5-C6 54°; S2-C5-C6-C7 53°; C5-C6-C7-N8 67°; C6-C7-N8-C9 -110°; C15-C16-C17-N18 8°; S2 on C5 equatorial; C6 on C5 axial; C17 on C16 axial; C20 on C16 equatorial; N22 on C23 axial; hydrogen bond N22-H···O3 2.07 Å,4.26
5,C1-S2-C5-C6 54°; S2-C5-C6-C7 52°; C5-C6-C7-N8 67°; C6-C7-N8-C9 68°; C15-C16-C17-N18 177°; S2 on C5 equatorial; C6 on C5 axial; C17 on C16 axial; C20 on C16 equatorial; N22 on C23 axial; hydrogen bond N22-H···O3 2.07 Å,5.74

### CS(=O)(=O)[C@@]1(CCn2cnnc2)CCC[C@@]2(/C=N\O)CCN[C@@H]21

conformer,shape,relative energy (kcal/mol)
1,C1-S2-C5-C6 -54°; S2-C5-C6-C7 -59°; C5-C6-C7-N8 -175°; C6-C7-N8-C9 81°; C15-C16-C17-N18 175°; S2 on C5 equatorial; C6 on C5 axial; C17 on C16 axial; C20 on C16 equatorial; N22 on C23 equatorial; hydrogen bond O19-H···N22 1.70 Å; hydrogen bond N22-H···O3 2.25 Å,0.00
2,C1-S2-C5-C6 -162°; S2-C5-C6-C7 -63°; C5-C6-C7-N8 -180°; C6-C7-N8-C9 -87°; C15-C16-C17-N18 59°; S2 on C5 equatorial; C6 on C5 axial; C17 on C16 axial; C20 on C16 equatorial; N22 on C23 equatorial; hydrogen bond N22-H···O3 2.18 Å,0.25
3,C1-S2-C5-C6 43°; S2-C5-C6-C7 52°; C5-C6-C7-N8 71°; C6-C7-N8-C9 64°; C15-C16-C17-N18 54°; S2 on C5 equatorial; C6 on C5 axial; C17 on C16 axial; C20 on C16 equatorial; N22 on C23 equatorial,1.19
4,C1-S2-C5-C6 168°; S2-C5-C6-C7 47°; C5-C6-C7-N8 171°; C6-C7-N8-C9 84°; C15-C16-C17-N18 58°; S2 on C5 equatorial; C6 on C5 axial; C17 on C16 axial; C20 on C16 equatorial; N22 on C23 equatorial,1.68
5,C1-S2-C5-C6 159°; S2-C5-C6-C7 51°; C5-C6-C7-N8 69°; C6-C7-N8-C9 63°; C15-C16-C17-N18 57°; S2 on C5 equatorial; C6 on C5 axial; C17 on C16 axial; C20 on C16 equatorial; N22 on C23 equatorial,1.81

### CC/C=C/C(=O)OCC(N)=O

conformer,shape,relative energy (kcal/mol)
1,C1-C2-C3-C4 0°; C3-C4-C5-O6 -1°; C4-C5-O7-C8 176°; C5-O7-C8-C9 87°; O7-C8-C9-N10 -57°; hydrogen bond N10-H···O6 2.05 Å,0.00
2,C1-C2-C3-C4 119°; C3-C4-C5-O6 -1°; C4-C5-O7-C8 -175°; C5-O7-C8-C9 -88°; O7-C8-C9-N10 59°; hydrogen bond N10-H···O6 2.06 Å,0.18
3,C1-C2-C3-C4 120°; C3-C4-C5-O6 -1°; C4-C5-O7-C8 180°; C5-O7-C8-C9 175°; O7-C8-C9-N10 -2°,0.23
4,C1-C2-C3-C4 -1°; C3-C4-C5-O6 -4°; C4-C5-O7-C8 179°; C5-O7-C8-C9 89°; O7-C8-C9-N10 7°,0.51
5,C1-C2-C3-C4 118°; C3-C4-C5-O6 176°; C4-C5-O7-C8 179°; C5-O7-C8-C9 88°; O7-C8-C9-N10 8°,1.18

### O=C(O)c1cccc2c1CC[C@@H]2NC(=O)[C@H]1NCCCS1

conformer,shape,relative energy (kcal/mol)
1,O1-C2-O3-H22 0°; O1-C2-C4-C5 -7°; C11-C12-N13-C14 95°; C12-N13-C14-O15 2°; N13-C14-C16-N17 -151°; C14 on C16 axial,0.00
2,O1-C2-O3-H22 0°; O1-C2-C4-C5 -171°; C11-C12-N13-C14 76°; C12-N13-C14-O15 6°; N13-C14-C16-N17 40°; C14 on C16 axial,0.08
3,O1-C2-O3-H22 1°; O1-C2-C4-C5 -172°; C11-C12-N13-C14 74°; C12-N13-C14-O15 7°; N13-C14-C16-N17 39°; C14 on C16 axial,0.08
4,O1-C2-O3-H22 0°; O1-C2-C4-C5 5°; C11-C12-N13-C14 164°; C12-N13-C14-O15 -1°; N13-C14-C16-N17 33°; C14 on C16 axial,0.97
5,O1-C2-O3-H22 0°; O1-C2-C4-C5 6°; C11-C12-N13-C14 121°; C12-N13-C14-O15 1°; N13-C14-C16-N17 36°; C14 on C16 axial,1.61

### C[C@@](c1cscn1)(n1cnc(N)n1)S(N)(=O)=O

conformer,shape,relative energy (kcal/mol)
1,C1-C2-C3-C4 28°; C1-C2-N8-C9 23°; N10-C11-N12-H24 -156°; C1-C2-S14-N15 -175°; C2-S14-N15-H26 -53°; hydrogen bond N15-H···N7 2.11 Å,0.00
2,C1-C2-C3-C4 115°; C1-C2-N8-C9 157°; N10-C11-N12-H24 -27°; C1-C2-S14-N15 55°; C2-S14-N15-H26 -78°; hydrogen bond N15-H···N7 2.17 Å,0.47
3,C1-C2-C3-C4 111°; C1-C2-N8-C9 173°; N10-C11-N12-H24 -157°; C1-C2-S14-N15 55°; C2-S14-N15-H26 -78°; hydrogen bond N15-H···N7 2.18 Å,0.49
4,C1-C2-C3-C4 -142°; C1-C2-N8-C9 -133°; N10-C11-N12-H24 154°; C1-C2-S14-N15 -49°; C2-S14-N15-H26 -78°,1.68
5,C1-C2-C3-C4 101°; C1-C2-N8-C9 179°; N10-C11-N12-H24 -157°; C1-C2-S14-N15 50°; C2-S14-N15-H26 82°,2.30

### N#CC/C(=N\O)C1CCC1

conformer,shape,relative energy (kcal/mol)
1,C2-C3-C4-N5 -177°; C4-N5-O6-H13 179°; C3-C4-C7-C8 70°,0.00
2,C2-C3-C4-N5 -178°; C4-N5-O6-H13 179°; C3-C4-C7-C8 75°,0.66
3,C2-C3-C4-N5 89°; C4-N5-O6-H13 180°; C3-C4-C7-C8 171°,1.16
4,C2-C3-C4-N5 98°; C4-N5-O6-H13 -179°; C3-C4-C7-C8 -177°,1.87